## Bond strengths of COCC1CCC(C(C)C)C1=O, computed (isolated molecules, 298.15 K, ±0.5 kcal/mol)

| bond | radicals formed | bond dissociation enthalpy (kcal/mol) |
| --- | --- | --- |
| C-O | [CH3] + CC(C)C1CCC(C[O])C1=O | 84.1 |
| C-O | C[O] + [CH2]C1CCC(C(C)C)C1=O | 86.3 |
| C-C | [CH2]OC + CC(C)C1CC[CH]C1=O | 78.9 |
| C-C | COCC1CC[CH]C1=O + C[CH]C | 79.4 |
| C-C | C[CH]C1CCC(COC)C1=O + [CH3] | 87.6 |
| C-H | [CH2]OCC1CCC(C(C)C)C1=O + [H] | 96.7 |
| C-H | CO[CH]C1CCC(C(C)C)C1=O + [H] | 95.4 |
| C-H | COC[C]1CCC(C(C)C)C1=O + [H] | 89.5 |
| C-H | COCC1[CH]CC(C(C)C)C1=O + [H] | 99.4 |
| C-H | COCC1C[CH]C(C(C)C)C1=O + [H] | 98.0 |
| C-H | COCC1CC[C](C(C)C)C1=O + [H] | 87.3 |
| C-H | COCC1CCC([C](C)C)C1=O + [H] | 96.5 |
| C-H | [CH2]C(C)C1CCC(COC)C1=O + [H] | 101.3 |